Enthalpies of isomers of C9H10OS (computed, isolated molecules, 298.15 K, from a machine-learned potential, ±0.2 kcal/mol)

isomer: enthalpy above the lowest of these (kcal/mol)
- C=C(/C=C\c1cccs1)OC: 4.9
- C=C(/C=C/c1cccs1)OC: 0.0